**Reaction enthalpies from bond strengths, calculated (isolated molecules, 298.15 K, bond dissociation enthalpies in kcal/mol, ±0.4 kcal/mol)**

NCCOCCl + F → FCCOCCl + N
Broken: C-N in NCCOCCl 87.3, F-H in F 136.3
Formed: C-F in FCCOCCl 112.5, N-H in N 107.2
ΔH = 223.6 - 219.7 = 3.9 kcal/mol

NCCOCO + F → NCCF + OCO
Broken: C-O in NCCOCO 87.5, F-H in F 136.3
Formed: C-F in NCCF 113.9, O-H in OCO 105.0
ΔH = 223.8 - 218.9 = 4.9 kcal/mol